**Calculated geometry (isolated molecules, Å, at the energy minimum)**

18
C5H9ClF2S
H -2.428 -2.252 1.687
H -0.802 1.472 0.031
C 1.193 0.855 -0.495
H 1.685 0.098 -1.105
H 2.745 2.327 -0.914
H -1.029 -3.247 1.198
H -1.921 -0.679 -0.235
H -1.212 -2.730 2.886
C -0.320 0.715 -0.589
F 1.105 3.192 -0.204
F 1.276 2.431 -2.246
C 1.664 2.205 -0.960
S -0.398 -0.960 1.570
H 1.537 0.725 0.532
Cl -0.246 -1.937 -1.250
C -0.839 -0.640 -0.137
C -1.370 -2.447 1.848
H -0.640 0.872 -1.618

Structure: CS[C@H](Cl)CCC(F)F

26
C8H13NO4
H -1.049 -0.856 2.454
H 0.692 1.943 -1.067
H -1.842 -0.701 0.234
H 0.588 -1.044 3.070
N 0.470 -0.037 1.253
H 0.983 -2.700 -1.654
H -0.215 0.532 3.189
C -1.829 0.377 0.392
H 2.253 0.737 0.457
H -0.602 -2.935 -2.447
O -2.342 1.029 -0.776
C -1.332 1.432 -1.580
C -0.086 -0.361 2.559
H 0.715 -2.074 -3.292
C -0.393 0.884 0.543
C 0.006 1.116 -0.921
O -0.280 -1.061 -1.780
C 0.635 -0.116 -1.539
H 1.760 1.480 2.001
C 1.797 0.543 1.424
H 2.427 -0.165 1.959
O -1.513 1.963 -2.633
H -2.475 0.647 1.222
O 1.807 -0.230 -1.779
H -0.423 1.867 1.042
C 0.249 -2.274 -2.332

Structure: COC(=O)[C@H]1C(=O)OC[C@H]1N(C)C

26
C8H13NO4
C 0.557 0.308 2.314
H -1.188 0.504 -1.443
H -3.642 -1.479 0.275
H -0.290 -0.853 -2.156
H 1.958 0.942 -3.082
C 1.034 0.048 -0.013
H 1.121 -1.045 -0.114
C -0.293 0.235 -2.002
C -3.543 -0.926 1.205
H 3.153 0.042 0.606
H -4.405 -0.291 1.371
H -0.486 1.359 0.788
O -2.420 -0.036 1.134
N 0.898 0.700 -1.304
O -1.121 -1.821 0.715
C -0.112 0.345 0.941
C 2.229 0.587 0.775
H 2.375 1.647 0.560
C -1.252 -0.641 0.909
C 2.073 0.441 -2.123
H -3.412 -1.623 2.027
O 1.893 0.430 2.160
H -0.346 0.725 -2.971
O 0.029 0.195 3.378
H 2.965 0.839 -1.643
H 2.225 -0.633 -2.307

Structure: COC(=O)[C@H]1C(=O)OC[C@@H]1N(C)C

26
C11H11ClN2O
C 0.279 -2.132 -0.036
C -0.284 2.534 0.419
H 1.073 -3.535 1.253
N 0.667 -3.402 0.344
H 0.476 -6.606 -0.323
H 1.063 -5.807 1.155
C -0.331 4.137 -1.394
H -0.069 4.426 -2.401
H -0.441 0.292 -0.751
C 0.532 -4.494 -0.490
C 0.400 -1.043 0.740
H 2.096 -5.912 -0.278
H -1.908 5.376 1.340
N 0.093 1.302 0.984
C -0.970 3.444 1.225
C 1.070 -5.785 0.067
C 0.047 2.899 -0.889
C -1.364 4.676 0.723
O 0.041 -4.399 -1.594
C -1.042 5.012 -0.586
H -1.198 3.166 2.244
Cl -1.517 6.557 -1.211
H 0.815 -1.092 1.738
C -0.017 0.253 0.258
H -0.135 -2.091 -1.033
H 0.626 2.224 -1.504

Structure: CC(=O)N/C=C/C=N/c1ccc(Cl)cc1

26
C11H11ClN2O
C -2.205 -0.900 1.438
C -1.258 0.215 -1.445
H -0.857 2.196 -2.177
C 0.874 0.937 -2.279
C 0.925 0.960 2.042
C 1.405 -0.327 -2.067
H 0.367 -0.462 0.659
H 2.628 0.068 1.062
H 2.148 1.647 0.444
Cl 1.884 2.191 -2.917
C -1.248 -0.067 1.894
C -2.159 -1.966 0.435
H 2.965 1.538 2.012
N 0.056 0.040 1.476
H -2.291 0.420 -1.204
C -0.733 -1.055 -1.192
H 2.436 -0.529 -2.319
H -1.470 0.606 2.710
C 0.594 -1.326 -1.539
O 0.612 1.640 2.993
H -2.807 -2.808 0.672
H -3.138 -0.858 1.985
H 0.981 -2.323 -1.383
C 2.258 1.050 1.350
N -1.510 -2.096 -0.663
C -0.458 1.210 -1.988

Structure: CC(=O)N/C=C\C=N/c1ccc(Cl)cc1